# Tautomeric equilibria (calculated, isolated molecules, 298.15 K, ±0.016 eV)

tautomer A,tautomer B,ΔH (A to B) (eV),ΔG (A to B) (eV)
ONCc1c[nH]cn1,ONCc1cnc[nH]1,-0.034,-0.018